Bond dissociation enthalpies, computed (isolated molecules, 298.15 K, some bonds left out, from a machine-learned potential, ±0.6 kcal/mol):

CN(C)C1CC(F)OC1=O:

bond	radicals formed	bond dissociation enthalpy (kcal/mol)
C-F	CN(C)C1C[CH]OC1=O + fluorine atom, [F]	117.7
C-H	CN(C)C1C[C](F)OC1=O + hydrogen atom, [H]	101.5
C-H	CN(C)C1[CH]C(F)OC1=O + hydrogen atom, [H]	101.0
C-H	[CH2]N(C)C1CC(F)OC1=O + hydrogen atom, [H]	95.1
C-H	CN(C)[C]1CC(F)OC1=O + hydrogen atom, [H]	79.6
C-N	methyl radical, [CH3] + C[N]C1CC(F)OC1=O	77.6
C-N	C[N]C + O=C1[CH]CC(F)O1	73.5

Cc1ccc(C2CCC=CC2F)cc1:

bond	radicals formed	bond dissociation enthalpy (kcal/mol)
C-H	Cc1[c]cc(C2CCC=CC2F)cc1 + hydrogen atom, [H]	112.4
C-H	Cc1c[c]c(C2CCC=CC2F)cc1 + hydrogen atom, [H]	111.6
C-H	Cc1ccc(C2CCC=[C]C2F)cc1 + hydrogen atom, [H]	111.2
C-H	Cc1ccc(C2CC[C]=CC2F)cc1 + hydrogen atom, [H]	109.8
C-C	methyl radical, [CH3] + FC1C=CCCC1c1cc[c]cc1	103.4
C-C	Cc1cc[c]cc1 + FC1[CH]CCC=C1	102.4
C-H	Cc1ccc(C2[CH]CC=CC2F)cc1 + hydrogen atom, [H]	98.5
C-F	Cc1ccc(C2[CH]C=CCC2)cc1 + fluorine atom, [F]	98.3
C-H	[CH2]c1ccc(C2CCC=CC2F)cc1 + hydrogen atom, [H]	89.9
C-H	Cc1ccc([C]2CCC=CC2F)cc1 + hydrogen atom, [H]	88.5
C-H	Cc1ccc(C2C[CH]C=CC2F)cc1 + hydrogen atom, [H]	84.1
C-H	Cc1ccc(C2CCC=C[C]2F)cc1 + hydrogen atom, [H]	83.7

CC(C)c1cccc(NCCN)c1:

bond	radicals formed	bond dissociation enthalpy (kcal/mol)
C-H	CC(C)c1[c]ccc(NCCN)c1 + hydrogen atom, [H]	113.1
C-H	CC(C)c1cc[c]c(NCCN)c1 + hydrogen atom, [H]	112.8
C-H	CC(C)c1c[c]cc(NCCN)c1 + hydrogen atom, [H]	112.1
C-H	CC(C)c1[c]c(NCCN)ccc1 + hydrogen atom, [H]	111.8
C-H	[CH2]C(C)c1cccc(NCCN)c1 + hydrogen atom, [H]	101.4
C-N	CC(C)c1c[c]ccc1 + [NH]CCN	100.9
N-H	CC(C)c1cccc(NCC[NH])c1 + hydrogen atom, [H]	100.3
C-C	isopropyl radical, C[CH]C + NCCNc1c[c]ccc1	100.2
C-H	CC(C)c1cccc(NC[CH]N)c1 + hydrogen atom, [H]	92.8
C-H	CC(C)c1cccc(N[CH]CN)c1 + hydrogen atom, [H]	89.9
N-H	CC(C)c1cccc([N]CCN)c1 + hydrogen atom, [H]	88.5
C-N	[CH2]CNc1cccc(C(C)C)c1 + amino radical, [NH2]	87.7
C-H	C[C](C)c1cccc(NCCN)c1 + hydrogen atom, [H]	87.2
C-C	methyl radical, [CH3] + C[CH]c1cccc(NCCN)c1	78.1
C-C	[CH2]Nc1cccc(C(C)C)c1 + [CH2]N	75.4
C-N	CC(C)c1cccc([NH])c1 + [CH2]CN	75.0

OCCCOB(O)O:

bond	radicals formed	bond dissociation enthalpy (kcal/mol)
B-O	O[B]OCCCO + hydroxyl radical, [OH]	148.5
B-O	[O]CCCO + O[B]O	135.9
O-H	[O]B(O)OCCCO + hydrogen atom, [H]	118.4
O-H	[O]CCCOB(O)O + hydrogen atom, [H]	105.5
C-H	OC[CH]COB(O)O + hydrogen atom, [H]	101.2
C-O	[CH2]CCO + [O]B(O)O	97.9
C-H	OCC[CH]OB(O)O + hydrogen atom, [H]	96.8
C-H	O[CH]CCOB(O)O + hydrogen atom, [H]	96.1
C-O	hydroxyl radical, [OH] + [CH2]CCOB(O)O	94.9
C-C	[CH2]CO + [CH2]OB(O)O	89.0
C-C	[CH2]O + [CH2]COB(O)O	88.0

CSc1cccc2cc(C(C)=O)[nH]c12:

bond	radicals formed	bond dissociation enthalpy (kcal/mol)
C-H	CSc1cccc2[c]c(C(C)=O)[nH]c12 + hydrogen atom, [H]	119.5
C-H	CSc1[c]ccc2cc(C(C)=O)[nH]c12 + hydrogen atom, [H]	113.7
C-H	CSc1cc[c]c2cc(C(C)=O)[nH]c12 + hydrogen atom, [H]	113.4
C-H	CSc1c[c]cc2cc(C(C)=O)[nH]c12 + hydrogen atom, [H]	113.1
C-C	CSc1cccc2c[c][nH]c12 + acetyl radical, C[C]=O	108.5
C-H	[CH2]C(=O)c1cc2cccc(SC)c2[nH]1 + hydrogen atom, [H]	96.1
N-H	CSc1cccc2c1[N]C(C(C)=O)=C2 + hydrogen atom, [H]	95.0
C-H	[CH2]Sc1cccc2cc(C(C)=O)[nH]c12 + hydrogen atom, [H]	94.6
C-S	C[S] + CC(=O)c1cc2ccc[c]c2[nH]1	88.6
C-C	CSc1cccc2cc([C]=O)[nH]c12 + methyl radical, [CH3]	87.7
C-S	methyl radical, [CH3] + CC(=O)c1cc2cccc([S])c2[nH]1	63.9

CNC1CC1OC:

bond	radicals formed	bond dissociation enthalpy (kcal/mol)
C-H	CNC1[CH]C1OC + hydrogen atom, [H]	109.2
C-H	CNC1C[C]1OC + hydrogen atom, [H]	103.8
C-H	CN[C]1CC1OC + hydrogen atom, [H]	99.3
C-H	[CH2]OC1CC1NC + hydrogen atom, [H]	97.0
C-O	CNC1[CH]C1 + methoxy radical, C[O]	94.9
C-N	C[NH] + COC1[CH]C1	92.9
C-H	[CH2]NC1CC1OC + hydrogen atom, [H]	92.8
N-H	C[N]C1CC1OC + hydrogen atom, [H]	91.1
C-N	methyl radical, [CH3] + COC1CC1[NH]	77.0

O=C(O)CC=CC=Nc1ccc(Cl)cc1:

bond	radicals formed	bond dissociation enthalpy (kcal/mol)
C-H	O=C(O)CC=CC=Nc1c[c]c(Cl)cc1 + hydrogen atom, [H]	114.1
C-H	O=C(O)CC=CC=Nc1[c]cc(Cl)cc1 + hydrogen atom, [H]	112.9
O-H	[O]C(=O)CC=CC=Nc1ccc(Cl)cc1 + hydrogen atom, [H]	110.2
C-O	O=[C]CC=CC=Nc1ccc(Cl)cc1 + hydroxyl radical, [OH]	109.3
C-H	O=C(O)C[C]=CC=Nc1ccc(Cl)cc1 + hydrogen atom, [H]	108.7
C-C	[CH]=CCC(=O)O + [CH]=Nc1ccc(Cl)cc1	106.5
C-H	O=C(O)CC=[C]C=Nc1ccc(Cl)cc1 + hydrogen atom, [H]	106.0
C-H	O=C(O)CC=C[C]=Nc1ccc(Cl)cc1 + hydrogen atom, [H]	98.3
C-C	[CH2]C(=O)O + [CH]=CC=Nc1ccc(Cl)cc1	98.0
C-Cl	O=C(O)CC=CC=Nc1cc[c]cc1 + chlorine atom, [Cl]	97.3
C-N	[N]=CC=CCC(=O)O + Clc1cc[c]cc1	93.4
C-H	O=C(O)[CH]C=CC=Nc1ccc(Cl)cc1 + hydrogen atom, [H]	80.9
C-C	O=[C]O + [CH2]C=CC=Nc1ccc(Cl)cc1	72.5